# Vibrations of CC(C)[C@H]1CCCC[C@@H](N(C)C)[C@H]1[C@H](CO)CCC1CCNCC1, C21H42N2O (computed, gas phase, harmonic)

Harmonic vibrations (cm^-1): 22, 29, 34, 61, 64, 74, 98, 100, 109, 122, 143, 153, 163, 181, 194, 200, 222, 234, 251, 256, 267, 282, 287, 296, 305, 306, 326, 331, 366, 384, 393, 407, 415, 431, 440, 452, 460, 494, 506, 510, 531, 575, 621, 624, 653, 699, 780, 783, 789, 798, 806, 834, 847, 852, 877, 896, 898, 920, 927, 929, 942, 950, 958, 961, 972, 980, 985, 997, 1027, 1034, 1044, 1057, 1066, 1070, 1078, 1084, 1101, 1113, 1114, 1124, 1127, 1138, 1141, 1152, 1163, 1172, 1174, 1181, 1190, 1194, 1198, 1221, 1232, 1240, 1254, 1267, 1270, 1271, 1281, 1288, 1294, 1307, 1314, 1318, 1337, 1337, 1341, 1349, 1351, 1360, 1364, 1369, 1372, 1375, 1379, 1383, 1390, 1391, 1398, 1398, 1404, 1411, 1413, 1414, 1421, 1425, 1431, 1445, 1446, 1478, 1487, 1488, 1491, 1492, 1493, 1495, 1498, 1500, 1503, 1503, 1504, 1504, 1506, 1511, 1513, 1515, 1518, 1521, 1526, 1528, 2931, 2954, 2960, 2963, 3006, 3010, 3013, 3016, 3019, 3024, 3028, 3030, 3032, 3035, 3038, 3042, 3046, 3048, 3057, 3061, 3063, 3066, 3067, 3070, 3073, 3081, 3087, 3088, 3091, 3092, 3093, 3098, 3099, 3103, 3109, 3109, 3124, 3129, 3131, 3144, 3515, 3636
Zero-point energy: 388.4 kcal/mol
Entropy at 298.15 K (vibrations below 60 cm^-1 counted as 60): 710.2 J/(mol K)
Rotational constants (GHz): 0.323, 0.139, 0.124